Distorted molecules: calculated positions (bohr), displacements from the relaxed shape (bohr), forces (hartree/bohr, ±0.00018) and work on the way back, half of force times distance (hartree); atoms in the order of the SMILES, hydrogens last

C=C(C)COC(=O)/C=C/P(C)C

{"atoms": ["C", "C", "C", "C", "O", "C", "O", "C", "C", "P", "C", "C", "H", "H", "H", "H", "H", "H", "H", "H", "H", "H", "H", "H", "H", "H", "H"],
 "positions": [[3.124, 8.264, 3.173], [1.973, 6.989, 1.278], [2.461, 7.519, -1.496], [0.027, 5.001, 1.831], [0.888, 2.633, 0.752], [-0.807, 0.765, 0.901], [-2.825, 0.981, 1.987], [0.2, -1.487, -0.345], [-1.092, -3.67, -0.319], [0.004, -6.542, -1.862], [-0.693, -8.734, 0.776], [-2.801, -7.253, -3.791], [2.752, 7.774, 5.064], [4.447, 9.693, 2.884], [3.928, 9.006, -1.701], [0.678, 8.206, -2.397], [3.087, 5.817, -2.457], [-1.757, 5.506, 1.027], [-0.204, 4.727, 3.885], [1.97, -1.496, -1.193], [-2.999, -3.622, 0.563], [-0.363, -10.695, 0.2], [-2.568, -8.505, 1.548], [0.716, -8.412, 2.274], [-4.566, -7.22, -2.704], [-2.589, -9.128, -4.572], [-2.896, -5.915, -5.281]],
 "displacements": [[-0.008, 0.063, 0.015], [-0.011, 0.008, 0.003], [-0.018, -0.003, -0.037], [-0.007, -0.016, -0.005], [0.046, -0.053, 0.071], [0.005, -0.006, 0.003], [-0.003, 0.031, 0.031], [0.012, 0.056, -0.018], [0.068, 0.009, 0.022], [0.02, 0.02, -0.044], [-0.028, 0.015, -0.027], [0.003, 0.01, -0.02], [0.028, 0.02, -0.045], [-0.041, 0.01, 0.093], [0.01, 0.035, -0.02], [-0.075, 0.047, -0.005], [-0.012, 0.001, -0.025], [0.043, -0.019, -0.014], [-0.008, 0.005, 0.026], [-0.064, -0.077, 0.0], [0.003, 0.036, -0.01], [0.037, -0.014, 0.057], [0.02, 0.036, 0.03], [0.051, -0.003, -0.061], [-0.015, -0.048, -0.024], [0.017, 0.028, -0.015], [0.014, 0.011, 0.049]],
 "forces": [[-0.0245, -0.0305, -0.0252], [0.0108, 0.0097, 0.0029], [-0.0049, 0.0173, 0.0064], [0.0199, -0.0025, 0.0187], [-0.0024, 0.0136, -0.0019], [-0.0113, 0.0092, 0.0135], [0.0134, -0.0056, -0.0115], [-0.0298, -0.0281, 0.0102], [-0.0195, 0.0075, 0.0014], [-0.0041, -0.0058, 0.0082], [0.0228, -0.0027, 0.0031], [-0.0025, -0.0048, 0.0173], [-0.0058, -0.005, 0.0206], [0.0188, 0.0215, -0.0093], [-0.01, -0.01, 0.0001], [0.0141, -0.0064, 0.0044], [-0.0009, -0.001, -0.0017], [-0.0127, 0.0002, -0.0062], [-0.0006, 0.002, -0.0091], [0.0308, 0.0097, -0.0128], [0.0129, -0.0027, -0.0039], [-0.0052, 0.0036, -0.0031], [-0.0061, 0.0003, 0.0007], [-0.0065, 0.0021, -0.003], [0.0043, 0.002, -0.0008], [0.002, -0.0047, -0.0035], [-0.003, 0.0111, -0.0156]],
 "work": [[0.0011], [0.0], [0.0001], [0.0001], [0.0005], [0.0], [0.0003], [0.0011], [0.0006], [0.0003], [0.0004], [0.0002], [0.0006], [0.0007], [0.0002], [0.0007], [0.0], [0.0002], [0.0001], [0.0014], [0.0], [0.0002], [0.0], [0.0001], [0.0001], [0.0], [0.0003]]}

Sum of the work: 0.0093 hartree. Energy above the relaxed shape: 0.0093 hartree

CCOC(=N)COC

{"atoms": ["C", "C", "O", "C", "N", "C", "O", "C", "H", "H", "H", "H", "H", "H", "H", "H", "H", "H", "H"],
 "positions": [[3.784, -3.377, -4.066], [1.195, -2.503, -3.558], [1.084, -1.184, -1.272], [-0.721, -0.026, -0.372], [-3.105, -0.049, -1.529], [-0.358, 1.424, 1.889], [-2.691, 2.526, 2.62], [-2.251, 3.943, 5.174], [3.592, -4.539, -5.951], [4.877, -2.032, -4.226], [4.096, -4.849, -2.596], [0.2, -1.234, -4.854], [-0.446, -4.022, -3.293], [-4.376, 0.871, -0.849], [0.813, 2.705, 1.877], [0.349, 0.077, 3.641], [-4.13, 4.485, 5.63], [-0.829, 5.298, 4.807], [-1.473, 2.81, 6.452]],
 "displacements": [[0.16, 0.127, 0.069], [0.157, -0.024, -0.028], [-0.165, -0.089, -0.063], [0.175, -0.008, 0.011], [-0.129, 0.152, 0.017], [0.034, 0.054, -0.157], [-0.049, 0.036, -0.261], [0.032, 0.125, 0.01], [0.036, 0.021, -0.052], [-0.105, -0.058, 0.117], [-0.182, -0.088, 0.049], [-0.138, -0.022, 0.139], [-0.091, -0.047, -0.008], [-0.068, 0.104, -0.29], [-0.262, -0.088, 0.165], [0.006, 0.048, 0.199], [-0.039, -0.145, -0.056], [0.066, -0.032, -0.124], [0.168, 0.258, -0.213]],
 "forces": [[-0.1285, -0.1817, -0.0145], [-0.1021, -0.0151, -0.0033], [0.1078, -0.0284, 0.0097], [-0.1998, 0.0365, -0.0485], [0.192, -0.0894, -0.0374], [-0.1071, -0.1345, 0.0949], [0.0109, 0.0181, 0.0496], [-0.0325, -0.0027, -0.1043], [0.0101, 0.0249, 0.0336], [0.1199, 0.1287, -0.0115], [0.0155, 0.0167, -0.0095], [0.0139, -0.0011, -0.0123], [0.0424, 0.0174, -0.011], [-0.082, 0.0739, 0.0669], [0.1326, 0.1314, -0.016], [-0.0139, 0.0223, -0.0422], [-0.0065, 0.0151, 0.0062], [0.0025, 0.0286, -0.005], [0.0248, -0.0605, 0.0546]],
 "work": [[0.0223], [0.0078], [0.0079], [0.0179], [0.0195], [0.0129], [0.0064], [0.0012], [0.0004], [0.0107], [0.0024], [0.0018], [0.0023], [0.0031], [0.0245], [0.0037], [0.0011], [0.0001], [0.0115]]}

Sum of the work: 0.1576 hartree. Energy above the relaxed shape: 0.1538 hartree